Calculated isomers (isolated molecules, 298.15 K):

**C10H14O4 (±0.01 eV)**

isomer: ΔH relative to the lowest isomer listed (eV)
C=C[C@H](OC/C=C/CC(C)=O)C(=O)O: 0.000
C=C[C@H](OC/C=C\CC(C)=O)C(=O)O: 0.093

**C8H12OS (±0.009 eV)**

C=CO[C@H](/C=C/S)C1CC1: 0.034
C=CO[C@H](/C=C\S)C1CC1: 0.000

**C8H16O4S2 (±0.01 eV)**

CS(=O)(=O)[C@H]1CCCC[C@H]1S(C)(=O)=O: 0.013
CS(=O)(=O)[C@H]1CCCC[C@@H]1S(C)(=O)=O: 0.000

**C15H18N6OS (±0.014 eV)**

NCc1nnncc1/C=N\c1ccc2c(c1)CN(CO)[C@H](S)C2: 0.153
NCc1nnncc1/C=N/c1ccc2c(c1)CN(CO)[C@H](S)C2: 0.000

**C14H21FN2O2Si (±0.013 eV)**

C#C[C@H]1CC[C@H](C#N)N(COC(=O)C[Si](C)(C)C)[C@H]1F: 0.084
C#C[C@H]1CC[C@@H](C#N)N(COC(=O)C[Si](C)(C)C)[C@H]1F: 0.268
C#C[C@H]1CC[C@H](C#N)N(COC(=O)C[Si](C)(C)C)[C@@H]1F: 0.060
C#C[C@H]1CC[C@@H](C#N)N(COC(=O)C[Si](C)(C)C)[C@@H]1F: 0.000

**C13H12O (±0.01 eV)**

C#CC/C=C\C(=C)Oc1ccccc1: 0.142
C#CC/C=C/C(=C)Oc1ccccc1: 0.000

**C7H11NO3 (±0.009 eV)**

CC(=O)OCC(=O)/C=C/CN: 0.000
CC(=O)OCC(=O)/C=C\CN: 0.072

**C14H15N3O (±0.03 eV)**

Cc1ccccc1COc1cnc2c(n1)CCN2: 1.041
O=C(Nc1ccc[nH]1)N[C@H]1CCc2ccccc21: 0.000
CC(=O)Nc1cncnc1CCc1ccccc1: 0.120
C(=C/[C@H]1CCNCO1)/c1nncc2ccccc12: 2.413
CCc1cc2nc[nH]c2cc1CNc1ccoc1: 1.341